Bonds broken and formed (calculated, isolated molecules, 298.15 K, bond dissociation enthalpies in kJ/mol, ±2 kJ/mol)

O=C(O)Cc1ncsn1 + hydrogen chloride (Cl) -> O=C(O)C(Cl)c1ncsn1 + hydrogen ([H][H]): ΔH 91.7 kJ/mol
  broken: C-H in O=C(O)Cc1ncsn1 368.9, Cl-H in hydrogen chloride (Cl) 431.1
  formed: C-Cl in O=C(O)C(Cl)c1ncsn1 272.9, H-H in hydrogen ([H][H]) 435.4

O=C(O)Cn1cncn1 + hydrogen chloride (Cl) -> O=C(O)C(Cl)n1cncn1 + hydrogen ([H][H]): ΔH 84.6 kJ/mol
  broken: C-H in O=C(O)Cn1cncn1 362.9, Cl-H in hydrogen chloride (Cl) 431.1
  formed: C-Cl in O=C(O)C(Cl)n1cncn1 274.0, H-H in hydrogen ([H][H]) 435.4